# Bonds broken and formed (computed, isolated molecules, 298.15 K, bond dissociation enthalpies in kJ/mol, from a machine-learned potential, ±3 kJ/mol)

C=COC(C=Cc1ccc(N)cc1)CC#N + chloromethane (CCl) -> CC=Cc1ccc(N)cc1 + C=COC(Cl)CC#N: ΔH 0.1 kJ/mol
  broken: C-C in C=COC(C=Cc1ccc(N)cc1)CC#N 418.1, C-Cl in chloromethane (CCl) 349.7
  formed: C-C in CC=Cc1ccc(N)cc1 423.5, C-Cl in C=COC(Cl)CC#N 344.2

CC(C)(C)N1CC1c1ccc([N+](=O)[O-])cc1 + chlorine (ClCl) -> CC(C)(CCl)N1CC1c1ccc([N+](=O)[O-])cc1 + hydrogen chloride (Cl): ΔH -118.9 kJ/mol
  broken: C-H in CC(C)(C)N1CC1c1ccc([N+](=O)[O-])cc1 424.0, Cl-Cl in chlorine (ClCl) 242.0
  formed: C-Cl in CC(C)(CCl)N1CC1c1ccc([N+](=O)[O-])cc1 353.8, H-Cl in hydrogen chloride (Cl) 431.1

FC(F)(F)n1cccc1 + chlorine (ClCl) -> hydrogen chloride (Cl) + FC(F)(F)n1cccc1Cl: ΔH -100.1 kJ/mol
  broken: H-C in FC(F)(F)n1cccc1 507.1, Cl-Cl in chlorine (ClCl) 242.0
  formed: H-Cl in hydrogen chloride (Cl) 431.1, C-Cl in FC(F)(F)n1cccc1Cl 418.1

COc1ccc(BCB(O)O)cc1 + chloromethane (CCl) -> methane (C) + COc1ccc(BCB(O)O)c(Cl)c1: ΔH -18.2 kJ/mol
  broken: H-C in COc1ccc(BCB(O)O)cc1 462.4, C-Cl in chloromethane (CCl) 349.7
  formed: H-C in methane (C) 438.0, C-Cl in COc1ccc(BCB(O)O)c(Cl)c1 392.3